## Heats of reaction (computed, gas phase, 298.15 K, from a machine-learned potential, ±4 kJ/mol)

reaction: reaction enthalpy (kJ/mol), ΔG (kJ/mol)
CC(C)(C)C(O)=CC(=O)C[Si](C)(C)C + CO (methanol) = COC(O)(C=C(O)C(C)(C)C)C[Si](C)(C)C: 19, 75